Computed enthalpies of isomers (isolated molecules, 298.15 K, ±0.6 kcal/mol):

C9H11NO4Si:

isomer,enthalpy above the lowest of these (kcal/mol)
CC(=O)[SiH2]OCc1ccc([N+](=O)[O-])cc1,12.5
O=C(O)C[SiH2]Cc1ccc([N+](=O)[O-])cc1,0.0
O=[N+]([O-])c1ccc(CO[SiH2][C@@H]2CO2)cc1,36.0

C7H16N2O2:

isomer,enthalpy above the lowest of these (kcal/mol)
CC(C)(C)[C@@H](N)C(=O)OCN,11.0
CN(C)N1CCO[C@@H](CO)C1,69.2
CC(C)COC(=O)[C@@H](N)CN,16.7
COCC/C(=N\CCN)OC,52.5
CN[C@@H]1COCN(CCO)C1,52.2
COCCNC(=O)CN(C)C,37.0
CO/C(CCO)=N/CN(C)C,48.6
CC(C)N[C@@H](C(=O)O)N(C)C,22.6
CC(C)(C)COC(=O)NCN,4.4
CN(C)COC(=O)CN(C)C,40.9
COCC/N=C(\CCN)OC,53.1
CC(C)(C)C[C@@](N)(O)C(N)=O,0.0